Conformers of CN(C)C/C=C\Br, calculated (isolated molecules, atoms numbered as in the SMILES, hydrogens last, from a machine-learned potential, ±0.4 kJ/mol):

conformer: shape | energy above the lowest (kJ/mol)
1: C1-N2-C4-C5 168°; N2-C4-C5-C6 125° | 0.00
2: C1-N2-C4-C5 -63°; N2-C4-C5-C6 108° | 4.68
3: C1-N2-C4-C5 168°; N2-C4-C5-C6 -126° | 7.84